## Acidities, calculated (gas phase, 298.15 K, from a machine-learned potential, ±2 kJ/mol)

### CC(=O)OCC(=O)c1cccc(S(C)(=O)=O)c1

ion formed: atom; deprotonation enthalpy (kJ/mol)
CC(=O)O[CH-]C(=O)c1cccc(S(C)(=O)=O)c1: C; 1448.7
[CH2-]C(=O)OCC(=O)c1cccc(S(C)(=O)=O)c1: C; 1464.0
[CH2-]S(=O)(=O)c1cccc(C(=O)COC(C)=O)c1: C; 1486.7

### CC(=O)Nc1ccncc1CN

CC(=O)[N-]c1ccncc1CN: N; 1425.8
[CH2-]C(=O)Nc1ccncc1CN: C; 1525.3

### CC(c1ccc2cc(C(=O)O)ncc2c1)C1CCCC1

CC(c1ccc2cc(C(=O)[O-])ncc2c1)C1CCCC1: O; 1446.2

### CC(=O)Oc1coc(S(C)(=O)=O)n1

[CH2-]C(=O)Oc1coc(S(C)(=O)=O)n1: C; 1469.4
[CH2-]S(=O)(=O)c1nc(OC(C)=O)co1: C; 1482.3

### C#CC1CCCC1NC(C)=O

C#CC1CCCC1[N-]C(C)=O: N; 1486.0
[C-]#CC1CCCC1NC(C)=O: C; 1532.2
C#CC1CCCC1NC([CH2-])=O: C; 1562.5

### N#CN(CO)C(=O)O

N#CN(CO)C(=O)[O-]: O; 1322.4